Heats of reaction, computed (gas phase, 298.15 K, machine-learned potential, ±0.03 eV)

reaction	ΔH (eV)
C#CCN(C)C(=O)CBr + chlorine (ClCl) -> C#CC(Cl)N(C)C(=O)CBr + hydrogen chloride (Cl)	-1.216
C#CCN(C)C(=O)CBr + chlorine (ClCl) -> C#CCN(CCl)C(=O)CBr + hydrogen chloride (Cl)	-1.334
C#CCN(C)C(=O)CBr + hydrogen chloride (Cl) -> C#CCN(C)C(=O)CCl + hydrogen bromide (Br)	0.108
C#CCN(C)C(=O)CBr + hydrogen ([H][H]) -> C=CCN(C)C(=O)CBr	-1.874
C#CCN(C)C(=O)CBr + water (O) -> C#CCNC + O=C(O)CBr	0.294
C#CCN(C)C(=O)CBr + methane (C) -> acetylene (C#C) + CCN(C)C(=O)CBr	0.175
C#CCN(C)C(=O)CBr + methane (C) -> propyne (C#CC) + CN(C)C(=O)CBr	0.040
C#CCN(C)C(=O)CBr + ammonia (N) -> C#CCN(C)C(=O)CN + hydrogen bromide (Br)	0.083
C#CCN(C)C(=O)CC + methane (C) -> C#CCN(C)C(C)=O + ethane (CC)	0.116
C#CCN(C)C(=O)CC + chlorine (ClCl) -> C#CCN(CCl)C(=O)CC + hydrogen chloride (Cl)	-1.360
C#CCN(C)C(=O)CC + chlorine (ClCl) -> C#CC(Cl)N(C)C(=O)CC + hydrogen chloride (Cl)	-1.253
C#CCN(C)C(=O)CC + hydrogen ([H][H]) -> C=CCN(C)C(=O)CC	-1.845
C#CCN(C)C(=O)CC + water (O) -> C#CCNC + propionic acid (CCC(=O)O)	0.175
C#CCN(C)C(=O)CC + methane (C) -> propyne (C#CC) + CCC(=O)N(C)C	0.064
C#CCN(C)C(=O)CC(=O)OC + methane (C) -> acetylene (C#C) + CCN(C)C(=O)CC(=O)OC	0.183
C#CCN(C)C(=O)CC(=O)OC + chlorine (ClCl) -> C#CCN(CCl)C(=O)CC(=O)OC + hydrogen chloride (Cl)	-1.298
C#CCN(C)C(=O)CC(=O)OC + chlorine (ClCl) -> C#CCN(C)C(=O)C(Cl)C(=O)OC + hydrogen chloride (Cl)	-0.992
C#CCN(C)C(=O)CC(=O)OC + water (O) -> C#CCNC + COC(=O)CC(=O)O	0.227
C#CCN(C)C(=O)CC(=O)OC + methane (C) -> C#CCN(C)C=O + CCC(=O)OC	0.195
C#CCN(C)C(=O)CC(=O)OC + water (O) -> C#CCN(C)C(=O)CC(=O)O + methanol (CO)	0.146
C#CCN(C)C(=O)CC(=O)OC + hydrogen ([H][H]) -> C=CCN(C)C(=O)CC(=O)OC	-1.858
C#CCN(C)C(=O)CC=C + hydrogen bromide (Br) -> C#CCN(C)C(=O)CC(C)Br	-0.878
C#CCN(C)C(=O)CC=C + chlorine (ClCl) -> C#CCN(C)C(=O)C(Cl)C=C + hydrogen chloride (Cl)	-1.169
C#CCN(C)C(=O)CC=C + water (O) -> C#CCN(C)C(=O)CC(C)O	-0.711
C#CCN(C)C(=O)CC=C + hydrogen chloride (Cl) -> C#CCN(C)C(=O)CCCCl	-0.732
C#CCN(C)C(=O)CC=C + hydrogen bromide (Br) -> C#CCN(C)C(=O)CCCBr	-0.829
C#CCN(C)C(=O)CC=C + hydrogen chloride (Cl) -> C#CCN(C)C(=O)CC(C)Cl	-0.801
C#CCN(C)C(=O)CC=C + 1,3-butadiene (C=CC=C) -> C#CCN(C)C(=O)CC1CC=CCC1	-1.758
C#CCN(C)C(=O)CC=C + hydrogen ([H][H]) -> C=CCC(=O)N(C)CC=C	-1.843
C#CCN(C)C(=O)CCN + methane (C) -> propyne (C#CC) + CN(C)C(=O)CCN	0.059
C#CCN(C)C(=O)CCN + chlorine (ClCl) -> C#CCN(C)C(=O)C(Cl)CN + hydrogen chloride (Cl)	-1.220
C#CCN(C)C(=O)CCN + chlorine (ClCl) -> C#CCN(C)C(=O)CC(N)Cl + hydrogen chloride (Cl)	-1.480
C#CCN(C)C(=O)CCN + hydrogen ([H][H]) -> C=CCN(C)C(=O)CCN	-1.848
C#CCN(C)C(=O)CCN + methane (C) -> C#CCN(C)C=O + CCCN	0.380
C#CCN(C)C(=O)CCN + water (O) -> C#CCNC + NCCC(=O)O	0.206
C#CCN(C)C(=O)CCO + methane (C) -> C#CCN(C)C(C)=O + ethanol (CCO)	0.243
C#CCN(C)C(=O)CCO + methane (C) -> acetylene (C#C) + CCN(C)C(=O)CCO	0.193
C#CCN(C)C(=O)CCO -> C#CCN(C)C(=O)C=C + water (O)	0.548
C#CCN(C)C(=O)CCO + chlorine (ClCl) -> C#CCN(C)C(=O)CC(O)Cl + hydrogen chloride (Cl)	-1.484
C#CCN(C)C(=O)CCO + hydrogen ([H][H]) -> C=CCN(C)C(=O)CCO	-1.830
C#CCN(C)C(=O)CCO -> C#CCN(C)C(=O)CC=O + hydrogen ([H][H])	0.913
C#CCN(C)C(=O)CCO + water (O) -> C#CCNC + O=C(O)CCO	0.237
C#CCN(C)C(=O)CCO + chlorine (ClCl) -> C#CCN(C)C(=O)C(Cl)CO + hydrogen chloride (Cl)	-1.190
C#CCN(C)C(=O)CN + hydrogen ([H][H]) -> C=CCN(C)C(=O)CN	-1.849
C#CCN(C)C(=O)CN + methane (C) -> C#CCN(C)C=O + ethylamine (CCN)	0.307
C#CCN(C)C(=O)CN + chlorine (ClCl) -> C#CC(Cl)N(C)C(=O)CN + hydrogen chloride (Cl)	-1.241
C#CCN(C)C(=O)CN + methane (C) -> acetylene (C#C) + CCN(C)C(=O)CN	0.202
C#CCN(C)C(=O)CN + water (O) -> C#CCNC + glycine (NCC(=O)O)	0.196
C#CCN(C)C(=O)CN + chlorine (ClCl) -> C#CCN(C)C(=O)C(N)Cl + hydrogen chloride (Cl)	-1.432
C#CCN(C)C(=O)CN(C)C + chlorine (ClCl) -> C#CCN(C)C(=O)CN(C)CCl + hydrogen chloride (Cl)	-1.418
C#CCN(C)C(=O)CN(C)C + water (O) -> C#CCNC + CN(C)CC(=O)O	0.224
C#CCN(C)C(=O)CN(C)C + methane (C) -> C#CCN(C)C=O + CCN(C)C	0.306
C#CCN(C)C(=O)CN(C)C + methane (C) -> propyne (C#CC) + CN(C)CC(=O)N(C)C	0.095
C#CCN(C)C(=O)CN(C)C + chlorine (ClCl) -> C#CCN(CCl)C(=O)CN(C)C + hydrogen chloride (Cl)	-1.304
C#CCN(C)C(=O)CN(C)C + hydrogen ([H][H]) -> C=CCN(C)C(=O)CN(C)C	-1.805
C#CCN(C)C(=O)CO + methane (C) -> propyne (C#CC) + CN(C)C(=O)CO	0.039
C#CCN(C)C(=O)CO -> C#CCN(C)C(=O)C=O + hydrogen ([H][H])	1.079
C#CCN(C)C(=O)CO + chlorine (ClCl) -> C#CCN(CCl)C(=O)CO + hydrogen chloride (Cl)	-1.298
C#CCN(C)C(=O)CO + methane (C) -> acetylene (C#C) + CCN(C)C(=O)CO	0.184
C#CCN(C)C(=O)CO + hydrogen ([H][H]) -> C=CCN(C)C(=O)CO	-1.854
C#CCN(C)C(=O)CO + water (O) -> C#CCNC + O=C(O)CO	0.282
C#CCN(C)C(=O)CO + chlorine (ClCl) -> C#CCN(C)C(=O)C(O)Cl + hydrogen chloride (Cl)	-1.374
C#CCN(C)C(=O)COC + hydrogen ([H][H]) -> C=CCN(C)C(=O)COC	-1.840
C#CCN(C)C(=O)COC + methane (C) -> acetylene (C#C) + CCN(C)C(=O)COC	0.204
C#CCN(C)C(=O)COC + chlorine (ClCl) -> C#CCN(C)C(=O)C(Cl)OC + hydrogen chloride (Cl)	-1.343
C#CCN(C)C(=O)COC + chlorine (ClCl) -> C#CCN(CCl)C(=O)COC + hydrogen chloride (Cl)	-1.344
C#CCN(C)C(=O)COC + water (O) -> C#CCNC + COCC(=O)O	0.245
C#CCN(C)C(=O)COC + methane (C) -> C#CCN(C)C(C)=O + dimethyl ether (COC)	0.135
C#CCN(C)C(=O)COC(C)=O + methane (C) -> C#CCN(C)C=O + ethyl acetate (CCOC(C)=O)	0.157
C#CCN(C)C(=O)COC(C)=O + chlorine (ClCl) -> C#CC(Cl)N(C)C(=O)COC(C)=O + hydrogen chloride (Cl)	-1.225
C#CCN(C)C(=O)COC(C)=O + chlorine (ClCl) -> C#CCN(CCl)C(=O)COC(C)=O + hydrogen chloride (Cl)	-1.268
C#CCN(C)C(=O)COC(C)=O + water (O) -> C#CCNC + CC(=O)OCC(=O)O	0.215
C#CCN(C)C(=O)COC(C)=O + hydrogen ([H][H]) -> C=CCN(C)C(=O)COC(C)=O	-1.852
C#CCN(C)C(=O)COC(C)=O + water (O) -> C#CCN(C)C(=O)CO + acetic acid (CC(=O)O)	-0.012
C#CCN(C)C(=O)COC(C)=O + methane (C) -> C#CCN(C)C(C)=O + methyl acetate (COC(C)=O)	0.095
C#CCN(C)C(=O)CS + methane (C) -> acetylene (C#C) + CCN(C)C(=O)CS	0.197
C#CCN(C)C(=O)CS + water (O) -> C#CCNC + O=C(O)CS	0.259
C#CCN(C)C(=O)CS + chlorine (ClCl) -> C#CC(Cl)N(C)C(=O)CS + hydrogen chloride (Cl)	-1.205
C#CCN(C)C(=O)CS + hydrogen ([H][H]) -> C=CCN(C)C(=O)CS	-1.839
C#CCN(C)C(=O)CS + methane (C) -> C#CCN(C)C(C)=O + methanethiol (CS)	0.094
C#CCN(C)C(=O)CS + chlorine (ClCl) -> C#CCN(CCl)C(=O)CS + hydrogen chloride (Cl)	-1.287